# Bond dissociation enthalpies (calculated, isolated molecules, 298.15 K, from a machine-learned potential, ±0.019 eV)

## C=CC(C)CCCl

bond,radicals formed,bond dissociation enthalpy (eV)
C-C,C=C[CH]C + [CH2]CCl,3.217
C-C,C=C[CH]CCCl + [CH3],3.298
C-H,C=C[C](C)CCCl + [H],3.636
C-Cl,[CH2]CC(C)C=C + [Cl],3.707
C-C,[CH2]C(C)C=C + [CH2]Cl,3.892
C-H,C=CC(C)C[CH]Cl + [H],4.244
C-H,C=CC(C)[CH]CCl + [H],4.280
C-C,[CH]=C + C[CH]CCCl,4.335
C-H,[CH2]C(C=C)CCCl + [H],4.422
C-H,C=[C]C(C)CCCl + [H],4.677
C-H,[CH]=CC(C)CCCl + [H],4.830

## C=CC(C)CCS

bond,radicals formed,bond dissociation enthalpy (eV)
C-C,C=C[CH]C + [CH2]CS,3.180
C-S,[CH2]CC(C)C=C + [SH],3.256
C-C,C=C[CH]CCS + [CH3],3.268
C-H,C=C[C](C)CCS + [H],3.637
C-C,[CH2]C(C)C=C + [CH2]S,3.655
S-H,C=CC(C)CC[S] + [H],3.764
C-H,C=CC(C)C[CH]S + [H],4.083
C-H,C=CC(C)[CH]CS + [H],4.259
C-C,[CH]=C + C[CH]CCS,4.321
C-H,[CH2]C(C=C)CCS + [H],4.429
C-H,C=[C]C(C)CCS + [H],4.675
C-H,[CH]=CC(C)CCS + [H],4.831

## C=CCCC(C)C(C)=O

bond,radicals formed,bond dissociation enthalpy (eV)
C-C,[CH2]C=C + [CH2]C(C)C(C)=O,3.301
C-C,[CH2]CC=C + C[CH]C(C)=O,3.489
C-C,C=CCC[CH]C(C)=O + [CH3],3.516
C-C,C=CCC[CH]C + C[C]=O,3.571
C-C,C=CCCC(C)[C]=O + [CH3],3.666
C-H,C=C[CH]CC(C)C(C)=O + [H],3.731
C-H,C=CCC[C](C)C(C)=O + [H],3.842
C-H,[CH2]C(=O)C(C)CCC=C + [H],4.168
C-H,C=CC[CH]C(C)C(C)=O + [H],4.320
C-C,[CH]=C + [CH2]CC(C)C(C)=O,4.382
C-H,[CH2]C(CCC=C)C(C)=O + [H],4.391
C-H,C=[C]CCC(C)C(C)=O + [H],4.663
C-H,[CH]=CCCC(C)C(C)=O + [H],4.818